# Computed geometry (gas phase, Å, at the energy minimum)

## COC(=O)[C@@H]1C[C@](O)(F)NC[C@@H]1F, C7H11F2NO3

24
COC(=O)[C@@H]1C[C@](O)(F)NC[C@@H]1F C7H11F2NO3
O -1.354 1.703 1.325
C 0.340 -0.558 1.008
C -0.005 -0.297 -1.463
C 1.633 -1.293 0.717
C -0.012 0.408 -0.113
F 1.169 -1.842 -2.777
H -3.392 1.601 1.700
H 1.798 -2.051 1.480
H 0.745 1.197 -0.098
O -2.290 1.038 -0.604
N 1.654 -1.945 -0.590
H 3.132 -0.629 -1.835
C -1.350 1.066 0.144
C -2.597 2.340 1.648
O 2.308 -0.131 -1.852
C 1.297 -1.046 -1.658
F -0.685 -1.503 1.107
H -0.138 0.415 -2.274
H 0.391 -0.041 1.965
H -2.847 3.081 0.895
H 2.455 -0.579 0.770
H 1.009 -2.725 -0.599
H -0.821 -1.016 -1.508
H -2.442 2.808 2.613

Rotational constants (GHz): 1.524, 0.501, 0.447

## COC(=O)[C@@H]1C[C@](O)(F)NC[C@H]1F, C7H11F2NO3

24
COC(=O)[C@@H]1C[C@](O)(F)NC[C@H]1F C7H11F2NO3
O 0.253 -0.273 -2.210
C 1.941 0.795 0.250
C 0.237 -1.062 0.072
C 1.714 -0.696 0.096
O -1.685 -0.916 -1.283
C -0.369 -0.686 -1.265
H -0.463 2.444 2.595
H -2.203 0.504 -2.702
N 1.217 1.363 1.387
H -1.571 -0.580 1.177
H -1.912 -1.125 -3.338
H -0.158 -0.921 2.183
O -0.791 1.544 2.491
H 1.621 1.294 -0.662
H 0.155 -2.149 0.147
C -0.182 1.035 1.376
H 3.002 0.985 0.391
H 2.224 -1.074 -0.787
F -0.699 1.651 0.237
F 2.273 -1.333 1.211
C -0.497 -0.442 1.266
H 1.605 1.001 2.251
H -3.378 -0.800 -2.369
C -2.332 -0.558 -2.512

Rotational constants (GHz): 1.111, 0.706, 0.544

## COC(=O)[C@@H]1C[C@@](O)(S(N)(=O)=O)CCN1, C7H14N2O5S

29
COC(=O)[C@@H]1C[C@@](O)(S(N)(=O)=O)CCN1 C7H14N2O5S
H -1.036 1.381 -1.910
H 3.600 0.847 1.336
C 1.229 -0.241 1.582
H -1.918 -1.260 0.639
C -0.631 1.746 0.171
H -0.159 -0.922 -3.745
C -0.302 -0.214 1.557
N -1.156 -0.972 -3.587
S -1.522 -1.569 -2.113
H -1.081 2.737 0.188
O -0.882 -2.841 -2.014
C -1.256 0.921 -0.945
C -0.679 -0.486 -0.917
O -2.933 -1.423 -1.946
O 0.668 -0.409 -1.326
H -0.562 1.689 2.208
H 3.506 -0.035 2.870
C 3.157 0.840 2.328
C -0.852 -1.118 0.460
H 0.442 1.867 -0.027
O 1.917 -1.127 1.136
H 3.398 1.749 2.866
H -2.335 0.868 -0.811
H -0.597 -0.638 2.520
H 1.162 -1.114 -0.890
H -1.640 -0.110 -3.794
O 1.726 0.821 2.226
H -0.367 -2.092 0.482
N -0.898 1.106 1.455

Rotational constants (GHz): 1.168, 0.347, 0.318

## COC(=O)[C@@H]1C[C@](O)(S(N)(=O)=O)CCN1, C7H14N2O5S

29
COC(=O)[C@@H]1C[C@](O)(S(N)(=O)=O)CCN1 C7H14N2O5S
C -0.424 -1.420 4.296
H 1.223 1.154 0.357
C 0.102 -0.636 0.741
H 0.580 -1.278 4.687
C -0.947 -0.274 -1.922
C 0.285 0.702 0.039
S 0.313 2.082 -2.346
H 2.477 2.442 -1.933
H 1.471 3.278 -0.858
H -1.828 0.345 -1.752
O -0.849 2.828 -1.990
H -0.229 -2.226 -1.374
H -1.046 -0.580 4.593
N 1.598 2.918 -1.792
H -0.846 -2.355 4.647
H 1.503 -0.259 -2.764
N -1.137 -1.254 0.291
O -0.388 -1.526 2.867
H -0.538 1.363 0.311
H 0.979 -1.267 0.523
C 0.290 0.495 -1.464
H -0.871 -0.477 -2.991
O 1.491 -0.165 -1.804
H -1.312 -2.089 0.833
O 0.476 0.544 2.814
C 0.085 -0.439 2.241
C -1.074 -1.567 -1.132
H -1.992 -2.077 -1.415
O 0.607 1.737 -3.703

Rotational constants (GHz): 1.159, 0.302, 0.271

## COC(=O)[C@@H]1C[C@@](OC#N)([C@H](C)c2ccon2)N[C@H](C=O)N1, C13H16N4O5

38
COC(=O)[C@@H]1C[C@@](OC#N)([C@H](C)c2ccon2)N[C@H](C=O)N1 C13H16N4O5
C -0.676 1.043 -0.208
N -2.316 -1.676 -0.921
H -2.824 0.159 3.840
C -1.757 0.339 3.801
C -1.052 -1.961 -1.114
C 1.737 2.085 -0.645
C 3.219 2.380 -0.753
C 0.362 0.094 -0.763
N 1.444 0.808 -1.272
C -0.240 1.255 2.290
H -1.442 0.989 4.612
C -0.079 1.906 0.927
H -0.655 2.834 0.971
H -0.997 -1.061 -3.728
C -0.734 -3.266 -0.643
H -0.989 1.692 -1.026
O 0.754 -0.704 0.529
O 3.996 1.641 -1.301
H 3.534 3.324 -0.284
C -1.912 -3.717 -0.156
C -0.134 -0.962 -1.759
H -2.218 -4.637 0.308
O 0.662 1.042 3.056
O -1.521 0.975 2.537
N 2.643 -2.204 0.150
H -0.109 0.435 -3.406
H 2.270 0.275 -1.521
H -1.549 0.496 0.136
N 1.336 2.212 0.735
O -2.871 -2.791 -0.306
C -0.781 -0.305 -2.977
H -1.205 -0.596 3.853
C 1.747 -1.489 0.348
H 1.873 1.596 1.338
H 1.225 2.882 -1.200
H -1.721 0.170 -2.706
H 0.758 -1.506 -2.083
H 0.221 -3.760 -0.658

Rotational constants (GHz): 0.366, 0.265, 0.200

## COC(=O)[C@@H]1C[C@@H](OC(=O)[C@@H]2CCCC[C@@H]2NO)SCS1, C13H21NO5S2

42
COC(=O)[C@@H]1C[C@@H](OC(=O)[C@@H]2CCCC[C@@H]2NO)SCS1 C13H21NO5S2
H 1.645 2.448 -1.081
O -0.076 0.610 -0.151
C 0.869 1.382 0.594
S 1.430 0.536 2.096
C -4.645 -1.076 1.103
H -2.805 -2.428 -0.448
C -1.312 0.512 0.402
C -4.488 0.303 0.474
S 2.771 -0.994 -0.143
H 6.607 2.076 -0.864
H 2.809 2.174 0.207
H 3.772 0.481 1.447
O -0.292 -2.587 -0.408
H -1.214 -3.099 1.226
C -3.286 -1.646 1.496
H 1.808 0.224 -1.912
C -3.557 0.244 -0.733
H -1.662 -0.576 -1.357
H -2.819 -1.010 2.250
H -5.130 -1.749 0.391
H -4.083 0.994 1.213
C -2.366 -1.739 0.287
H 0.511 -2.063 -0.295
H -5.291 -1.021 1.980
C 3.823 0.819 -1.861
C 2.002 1.712 -0.358
O -1.615 1.094 1.412
H -3.403 -2.642 1.930
C 6.004 1.616 -1.637
H -3.411 1.239 -1.156
C 2.946 -0.226 1.474
H 3.194 -1.026 2.170
C 2.525 0.511 -1.148
O 4.723 1.383 -1.039
O 4.036 0.571 -3.018
H 5.905 2.276 -2.494
H 0.379 2.286 0.948
H -5.459 0.689 0.161
H -4.024 -0.364 -1.513
N -1.068 -2.219 0.741
C -2.194 -0.389 -0.425
H 6.442 0.675 -1.959

Rotational constants (GHz): 0.594, 0.138, 0.138